Calculated tautomers (gas phase, 298.15 K, from a machine-learned potential, ±0.02 eV)

tautomer A: tautomer B | ΔH (A to B) (eV) | ΔG (A to B) (eV) | B at equilibrium (%)
CC(=O)Nc1cnc(C(C)=O)nc1: CC(=O)N=C1C=NC(C(C)=O)N=C1 | 1.462 | 1.468 | <1
CC(=O)Nc1cnc(C(C)=O)nc1: CC(=O)N=C1C=NC(=C(C)O)N=C1 | 0.948 | 0.981 | <1
CC(=O)Nc1cnc(C(C)=O)nc1: C=C(O)N=C1C=NC(=C(C)O)N=C1 | 1.644 | 1.713 | <1
CC(=O)Nc1cnc(C(C)=O)nc1: C=C(O)Nc1cnc(C(=C)O)nc1 | 1.231 | 1.298 | <1
CC(=O)Nc1cnc(C(C)C)nc1: CC(=O)NC1=CNC(=C(C)C)N=C1 | 1.006 | 0.973 | <1
CC(=O)Nc1cnc(C(C)C)nc1: CC(O)=NC1=CNC(=C(C)C)N=C1 | 1.467 | 1.465 | <1
CC(=O)Nc1cnc(C(C)C)nc1: C=C(O)NC1=CNC(=C(C)C)N=C1 | 2.076 | 2.055 | <1
CC(=O)Nc1cnc(C(C)C)nc1: C=C(O)Nc1cnc(C(C)C)nc1 | 1.038 | 1.066 | <1
CC(=O)Nc1cnc(C(F)(F)F)nc1: C=C(O)Nc1cnc(C(F)(F)F)nc1 | 1.028 | 1.054 | <1
CC(=O)Nc1cnc(C(N)=O)nc1: CC(=O)N=C1C=NC(=C(N)O)N=C1 | 1.147 | 1.186 | <1
CC(=O)Nc1cnc(C(N)=O)nc1: C=C(O)Nc1cnc(C(=N)O)nc1 | 1.514 | 1.573 | <1
CC(=O)Nc1cnc(C(N)=O)nc1: C=C(O)N=C1C=NC(C(=N)O)N=C1 | 2.786 | 2.842 | <1
CC(=O)Nc1cnc(C(N)=O)nc1: CC(O)=Nc1cnc(C(N)=O)nc1 | 0.402 | 0.426 | <1
CC(=O)Nc1cnc(C)nc1: C=C1N=CC(NC(C)=O)=CN1 | 1.074 | 1.095 | <1
CC(=O)Nc1cnc(C)nc1: C=C1N=CC(N=C(C)O)=CN1 | 1.537 | 1.591 | <1
CC(=O)Nc1cnc(C)nc1: C=C(O)Nc1cnc(C)nc1 | 1.039 | 1.066 | <1
CC(=O)Nc1cnc(C2CC2)nc1: C=C(O)Nc1cnc(C2CC2)nc1 | 1.034 | 1.060 | <1
CC(=O)Nc1cnc(C2CC2)nc1: CC(O)=Nc1cnc(C2CC2)nc1 | 0.389 | 0.413 | <1